Calculated positions (Å), a relaxed molecule. Atoms in the order of the SMILES, hydrogens last

# OCC/C=C(\C1CC1)C(F)(F)F

O1: at (0.528, 0.361, 2.588)
C2: at (-0.762, -0.224, 2.622)
C3: at (-1.432, -0.240, 1.251)
C4: at (-0.659, -1.082, 0.288)
C5: at (-0.044, -0.664, -0.823)
C6: at (-0.036, 0.718, -1.376)
C7: at (1.262, 1.469, -1.550)
C8: at (0.262, 1.925, -0.531)
C9: at (0.672, -1.675, -1.677)
F10: at (0.291, -1.577, -2.958)
F11: at (2.003, -1.492, -1.656)
F12: at (0.457, -2.940, -1.300)
H13: at (1.090, -0.188, 2.037)
H14: at (-0.714, -1.241, 3.023)
H15: at (-1.346, 0.381, 3.312)
H16: at (-1.546, 0.776, 0.883)
H17: at (-2.430, -0.670, 1.369)
H18: at (-0.588, -2.135, 0.537)
H19: at (-0.750, 0.868, -2.176)
H20: at (1.382, 2.046, -2.453)
H21: at (2.160, 0.996, -1.184)
H22: at (-0.304, 2.821, -0.736)
H23: at (0.504, 1.765, 0.508)

C4=C5 E: C3 and C9 on opposite sides